**Enthalpies of homolysis (computed, isolated molecules, 298.15 K, some bonds left out, machine-learned potential, ±0.6 kcal/mol)**

CC(CCS(C)(=O)=O)C1CC1

bond: radicals formed, enthalpy of homolysis (kcal/mol)
- C-H: CC(CCS(C)(=O)=O)C1[CH]C1 + [H], 108.8
- C-H: CC(CCS(C)(=O)=O)[C]1CC1 + [H], 106.2
- C-H: [CH2]S(=O)(=O)CCC(C)C1CC1 + [H], 104.6
- C-H: [CH2]C(CCS(C)(=O)=O)C1CC1 + [H], 102.4
- C-H: CC(C[CH]S(C)(=O)=O)C1CC1 + [H], 99.4
- C-C: C[CH]CCS(C)(=O)=O + [CH]1CC1, 98.4
- C-H: CC([CH]CS(C)(=O)=O)C1CC1 + [H], 97.2
- C-H: C[C](CCS(C)(=O)=O)C1CC1 + [H], 96.3
- C-C: [CH2]C(C)C1CC1 + [CH2]S(C)(=O)=O, 93.5
- C-C: [CH3] + CS(=O)(=O)CC[CH]C1CC1, 87.4
- C-C: C[CH]C1CC1 + [CH2]CS(C)(=O)=O, 86.4
- C-S: [CH2]CC(C)C1CC1 + C[S](=O)=O, 72.8
- C-S: CC(CC[S](=O)=O)C1CC1 + [CH3], 71.5

O=C(O)N(c1cccs1)C1CO1

- C-H: O=C(O)N(c1[c]ccs1)C1CO1 + [H], 117.2
- C-H: O=C(O)N(c1cc[c]s1)C1CO1 + [H], 117.1
- C-H: O=C(O)N(c1c[c]cs1)C1CO1 + [H], 115.6
- C-O: O=[C]N(c1cccs1)C1CO1 + [OH], 107.7
- C-N: O=C(O)[N]C1CO1 + [c]1cccs1, 105.7
- C-H: O=C(O)N([C]1CO1)c1cccs1 + [H], 103.4
- C-H: O=C(O)N(c1cccs1)C1[CH]O1 + [H], 103.1
- C-N: O=C(O)[N]c1cccs1 + [CH]1CO1, 75.3
- C-N: O=[C]O + c1csc([N]C2CO2)c1, 74.9

CCc1cc(C(C)C)nc(S(C)(=O)=O)n1

- C-H: CCc1[c]c(C(C)C)nc(S(C)(=O)=O)n1 + [H], 114.3
- C-H: [CH2]S(=O)(=O)c1nc(CC)cc(C(C)C)n1 + [H], 105.0
- C-H: [CH2]C(C)c1cc(CC)nc(S(C)(=O)=O)n1 + [H], 102.5
- C-H: [CH2]Cc1cc(C(C)C)nc(S(C)(=O)=O)n1 + [H], 102.3
- C-C: [CH2]C + CC(C)c1c[c]nc(S(C)(=O)=O)n1, 101.1
- C-C: CCc1c[c]nc(S(C)(=O)=O)n1 + C[CH]C, 100.4
- C-H: C[CH]c1cc(C(C)C)nc(S(C)(=O)=O)n1 + [H], 88.0
- C-H: CCc1cc([C](C)C)nc(S(C)(=O)=O)n1 + [H], 86.2
- C-C: [CH3] + [CH2]c1cc(C(C)C)nc(S(C)(=O)=O)n1, 80.3
- C-S: CCc1cc(C(C)C)n[c]n1 + C[S](=O)=O, 74.4
- C-S: CCc1cc(C(C)C)nc([S](=O)=O)n1 + [CH3], 73.7

COC(CNC(C)=O)(OC)c1ccncc1

- C-H: COC(CNC(C)=O)(OC)c1[c]cncc1 + [H], 113.4
- N-H: COC(C[N]C(C)=O)(OC)c1ccncc1 + [H], 107.8
- C-H: COC(CNC(C)=O)(OC)c1c[c]ncc1 + [H], 106.3
- C-C: CO[C](CNC(C)=O)OC + [c]1ccncc1, 98.8
- C-H: [CH2]C(=O)NCC(OC)(OC)c1ccncc1 + [H], 98.7
- C-N: [CH2]C(OC)(OC)c1ccncc1 + CC([NH])=O, 97.4
- C-N: COC(C[NH])(OC)c1ccncc1 + C[C]=O, 97.4
- C-H: COC([CH]NC(C)=O)(OC)c1ccncc1 + [H], 92.8
- C-C: COC(CN[C]=O)(OC)c1ccncc1 + [CH3], 88.2
- C-O: [CH3] + COC([O])(CNC(C)=O)c1ccncc1, 83.1
- C-O: C[O] + CO[C](CNC(C)=O)c1ccncc1, 81.0
- C-C: CO[C](OC)c1ccncc1 + [CH2]NC(C)=O, 73.3